Calculated isomers of C7H11N3 (isolated molecules, 298.15 K, from a machine-learned potential, ±0.02 eV)

isomer: enthalpy above the lowest of these (eV)
C=Cc1nc(N(C)C)c[nH]1: 0.735
CN(C)c1ccncc1N: 0.317
NCc1ccncc1CN: 0.235
NCc1ccnc(CN)c1: 0.131
CCc1cnc(CN)nc1: 0.000